## Proton affinities (calculated, isolated molecules, 298.15 K, ±0.019 eV)

### C=CCCCOO

{"ion_formed": "C=CCCC[OH+]O", "atom": "O", "proton_affinity_ev": 8.348}
{"ion_formed": "C=CCCCO[OH2+]", "atom": "O", "proton_affinity_ev": 8.178}

### N#CC=CC(N)O

{"ion_formed": "N#CC=CC([NH3+])O", "atom": "N", "proton_affinity_ev": 9.065}
{"ion_formed": "[NH+]#CC=CC(N)O", "atom": "N", "proton_affinity_ev": 8.430}